Computed enthalpies of isomers of C11H9ClO (gas phase, 298.15 K, machine-learned potential, ±2 kJ/mol)

isomer: ΔH relative to the lowest isomer listed (kJ/mol)
- C=C(C=O)/C=C/c1ccc(Cl)cc1: 0
- Clc1ccc(C2C=COC=C2)cc1: 5
- CC(=O)CC#Cc1ccc(Cl)cc1: 44
- CC(=O)[C@H]1C=C1c1ccc(Cl)cc1: 100
- Clc1ccc(CC#C[C@H]2CO2)cc1: 186
- Clc1ccc(C2=C[C@H]2[C@@H]2CO2)cc1: 230